# Effects of one substituent, calculated (gas phase, 298.15 K, ±2 kJ/mol)

## Bond dissociation enthalpy

substituent,molecule,product,bond dissociation enthalpy (kJ/mol)
dihydroxyboryl,COP(=O)(O)OCB(O)O,C[O] + O=[P](O)OCB(O)O,470.5
cyclobutyl,COP(=O)(O)OCC1CCC1,C[O] + O=[P](O)OCC1CCC1,471.1
tert-butyl,COP(=O)(O)OCC(C)(C)C,C[O] + CC(C)(C)CO[P](=O)O,471.6
2-thienyl,COP(=O)(O)OCc1cccs1,C[O] + O=[P](O)OCc1cccs1,473.0
trifluoromethoxy,COP(=O)(O)OCOC(F)(F)F,C[O] + O=[P](O)OCOC(F)(F)F,473.9
cyano,COP(=O)(O)OCC#N,C[O] + N#CCO[P](=O)O,474.1
hydroxy,COP(=O)(O)OCO,C[O] + O=[P](O)OCO,476.2
difluoromethyl,COP(=O)(O)OCC(F)F,C[O] + O=[P](O)OCC(F)F,476.5

## Proton affinity

substituent,molecule,product,proton affinity (kJ/mol)
nitro,O=[N+]([O-])c1ccc(Cc2ccccc2)nn1,O=[N+]([O-])c1ccc(Cc2ccccc2)n[nH+]1,884.8
carboxy,O=C(O)c1ccc(Cc2ccccc2)nn1,O=C(O)c1ccc(Cc2ccccc2)n[nH+]1,918.7
chloro,Clc1ccc(Cc2ccccc2)nn1,Clc1ccc(Cc2ccccc2)n[nH+]1,918.8
bromo,Brc1ccc(Cc2ccccc2)nn1,Brc1ccc(Cc2ccccc2)n[nH+]1,922.9
methoxy,COc1ccc(Cc2ccccc2)nn1,COc1ccc(Cc2ccccc2)n[nH+]1,945.8
methoxycarbonyl,COC(=O)c1ccc(Cc2ccccc2)nn1,COC(=O)c1ccc(Cc2ccccc2)n[nH+]1,949.5
methylthio,CSc1ccc(Cc2ccccc2)nn1,CSc1ccc(Cc2ccccc2)n[nH+]1,952.6
cyclopropyl,c1ccc(Cc2ccc(C3CC3)nn2)cc1,c1ccc(Cc2ccc(C3CC3)[nH+]n2)cc1,962.6